## Bond strengths, calculated (gas phase, 298.15 K, ±0.03 eV)

### NC(=O)C(Cc1cnnnc1)c1nnns1

bond,radicals formed,bond dissociation enthalpy (eV)
C-C,NC(=O)[CH]c1nnns1 + [CH2]c1cnnnc1,2.739
C-C,N[C]=O + [CH](Cc1cnnnc1)c1nnns1,3.316
C-H,NC(=O)[C](Cc1cnnnc1)c1nnns1 + [H],3.656
C-H,NC(=O)C([CH]c1cnnnc1)c1nnns1 + [H],3.898
C-C,NC(=O)[CH]Cc1cnnnc1 + [c]1nnns1,4.414
C-N,[NH2] + O=[C]C(Cc1cnnnc1)c1nnns1,4.455
C-C,[CH2]C(C(N)=O)c1nnns1 + [c]1cnnnc1,4.477
C-H,NC(=O)C(Cc1[c]nnnc1)c1nnns1 + [H],4.619
N-H,[NH]C(=O)C(Cc1cnnnc1)c1nnns1 + [H],4.989

### NC(=O)C(F)(F)c1nnc(CCO)nc1C=O

bond,radicals formed,bond dissociation enthalpy (eV)
C-C,[CH2]c1nnc(C(F)(F)C(N)=O)c(C=O)n1 + [CH2]O,3.433
C-C,N[C]=O + O=Cc1nc(CCO)nnc1[C](F)F,3.472
C-C,NC(=O)C(F)(F)c1[c]nc(CCO)nn1 + [CH]=O,3.779
C-H,NC(=O)C(F)(F)c1nnc(CCO)nc1[C]=O + [H],3.801
C-H,NC(=O)C(F)(F)c1nnc([CH]CO)nc1C=O + [H],3.946
C-H,NC(=O)C(F)(F)c1nnc(C[CH]O)nc1C=O + [H],4.110
C-O,[CH2]Cc1nnc(C(F)(F)C(N)=O)c(C=O)n1 + [OH],4.189
C-C,NC(=O)[C](F)F + O=Cc1[c]nnc(CCO)n1,4.195
C-F,NC(=O)[C](F)c1nnc(CCO)nc1C=O + [F],4.478
C-N,[NH2] + O=[C]C(F)(F)c1nnc(CCO)nc1C=O,4.493
O-H,NC(=O)C(F)(F)c1nnc(CC[O])nc1C=O + [H],4.658
C-C,NC(=O)C(F)(F)c1nn[c]nc1C=O + [CH2]CO,4.675
N-H,[NH]C(=O)C(F)(F)c1nnc(CCO)nc1C=O + [H],5.028

### NC(=O)C(F)(F)c1nnn[nH]1

bond,radicals formed,bond dissociation enthalpy (eV)
C-C,N[C]=O + F[C](F)c1nnn[nH]1,3.658
C-F,NC(=O)[C](F)c1nnn[nH]1 + [F],4.327
C-N,[NH2] + O=[C]C(F)(F)c1nnn[nH]1,4.621
C-C,NC(=O)[C](F)F + [c]1nnn[nH]1,4.750
N-H,NC(=O)C(F)(F)C1=NN=N[N]1 + [H],5.047
N-H,[NH]C(=O)C(F)(F)c1nnn[nH]1 + [H],5.172

### NC(=O)C(F)(F)c1noc2c(C=O)cnnc12

bond,radicals formed,bond dissociation enthalpy (eV)
C-C,N[C]=O + O=Cc1cnnc2c([C](F)F)noc12,3.416
C-H,NC(=O)C(F)(F)c1noc2c([C]=O)cnnc12 + [H],4.000
C-C,NC(=O)C(F)(F)c1noc2[c]cnnc12 + [CH]=O,4.153
C-F,NC(=O)[C](F)c1noc2c(C=O)cnnc12 + [F],4.462
C-C,NC(=O)[C](F)F + O=Cc1cnnc2[c]noc12,4.481
C-N,[NH2] + O=[C]C(F)(F)c1noc2c(C=O)cnnc12,4.508
C-H,NC(=O)C(F)(F)c1noc2c(C=O)[c]nnc12 + [H],4.816
N-H,[NH]C(=O)C(F)(F)c1noc2c(C=O)cnnc12 + [H],5.058